Calculated geometry and vibrations (gas phase, Å, at the energy minimum)

**CCCN(O)c1nnno1, C4H8N4O2**

18
CCCN(O)c1nnno1 C4H8N4O2
C -0.141 1.281 -1.997
C -0.421 1.732 -0.572
C 0.215 0.832 0.469
N -0.328 -0.525 0.396
O -1.666 -0.557 0.847
C 0.413 -1.512 0.981
N 1.708 -1.494 1.167
N 1.970 -2.746 1.654
N 0.953 -3.453 1.768
O -0.162 -2.648 1.314
H 0.931 1.253 -2.193
H -0.534 0.281 -2.178
H -0.598 1.958 -2.717
H -1.495 1.785 -0.390
H -0.031 2.738 -0.413
H 1.286 0.733 0.299
H 0.060 1.220 1.478
H -2.160 -0.878 0.087

Vibrational wavenumbers, cm⁻¹: 41, 72, 107, 153, 210, 220, 282, 305, 352, 393, 446, 496, 650, 668, 681, 775, 802, 892, 902, 968, 1002, 1044, 1045, 1111, 1125, 1156, 1200, 1298, 1314, 1387, 1408, 1413, 1427, 1428, 1459, 1491, 1498, 1508, 1515, 1595, 3041, 3042, 3055, 3089, 3117, 3125, 3127, 3805
Zero-point energy: 366.3 kJ/mol
Entropy at 298.15 K (vibrations below 60 cm^-1 counted as 60): 410.0 J/(mol K)
Rotational constants (GHz): 3.165, 0.788, 0.701

**CCCN(c1c[nH]nn1)[C@@H]1CC[C@H]2CCC[C@@H](CN)CC[C@@H]2C1, C18H33N5**

56
CCCN(c1c[nH]nn1)[C@@H]1CC[C@H]2CCC[C@@H](CN)CC[C@@H]2C1 C18H33N5
C 0.405 0.406 5.193
C -0.520 -0.723 4.766
C -0.599 -0.878 3.251
N 0.668 -1.282 2.657
C 0.897 -2.645 2.671
C 0.247 -3.640 3.376
N 0.921 -4.765 3.024
N 1.901 -4.511 2.164
N 1.896 -3.223 1.943
C 1.115 -0.583 1.445
C 1.414 0.884 1.714
C 1.899 1.576 0.444
C 0.892 1.437 -0.700
C 1.319 2.264 -1.921
C 0.205 2.941 -2.741
C -0.442 2.133 -3.872
C -1.670 1.283 -3.526
C -2.005 0.410 -4.731
N -3.295 -0.262 -4.578
C -1.508 0.454 -2.249
C -0.202 -0.353 -2.201
C 0.678 -0.058 -0.983
C 0.149 -0.747 0.274
H 0.065 1.361 4.788
H 0.442 0.496 6.277
H 1.416 0.229 4.830
H -0.181 -1.659 5.214
H -1.530 -0.542 5.141
H -1.388 -1.595 2.986
H -0.888 0.078 2.818
H -0.573 -3.647 4.068
H 0.765 -5.710 3.324
H 2.054 -1.063 1.166
H 0.515 1.398 2.067
H 2.159 0.961 2.507
H 2.859 1.152 0.132
H 2.073 2.634 0.650
H -0.051 1.856 -0.329
H 1.942 1.656 -2.585
H 1.969 3.062 -1.555
H -0.566 3.317 -2.061
H 0.650 3.826 -3.199
H 0.326 1.505 -4.334
H -0.755 2.828 -4.655
H -2.520 1.954 -3.375
H -2.072 1.050 -5.613
H -1.173 -0.285 -4.907
H -3.561 -0.701 -5.449
H -3.227 -1.007 -3.897
H -2.375 -0.199 -2.137
H -1.557 1.130 -1.396
H 0.380 -0.156 -3.102
H -0.409 -1.425 -2.215
H 1.668 -0.483 -1.192
H 0.005 -1.813 0.080
H -0.830 -0.327 0.533

Vibrational wavenumbers, cm⁻¹: 24, 38, 42, 51, 70, 78, 96, 109, 116, 142, 153, 179, 185, 219, 224, 229, 246, 253, 268, 273, 310, 333, 346, 350, 383, 406, 429, 446, 457, 472, 477, 495, 504, 543, 545, 581, 601, 679, 702, 716, 744, 745, 790, 792, 807, 835, 855, 868, 870, 883, 896, 912, 918, 925, 950, 968, 981, 986, 988, 1006, 1034, 1041, 1060, 1066, 1074, 1081, 1087, 1091, 1108, 1115, 1119, 1123, 1128, 1141, 1153, 1157, 1163, 1173, 1200, 1212, 1216, 1234, 1250, 1264, 1269, 1277, 1283, 1292, 1293, 1302, 1314, 1317, 1324, 1327, 1338, 1344, 1347, 1362, 1369, 1373, 1379, 1384, 1386, 1394, 1398, 1399, 1401, 1406, 1407, 1414, 1419, 1433, 1434, 1484, 1487, 1489, 1489, 1490, 1494, 1498, 1503, 1507, 1511, 1513, 1514, 1516, 1520, 1616, 1662, 2968, 2975, 2984, 2994, 3007, 3010, 3014, 3016, 3016, 3022, 3027, 3036, 3037, 3038, 3052, 3055, 3056, 3058, 3063, 3066, 3067, 3074, 3076, 3079, 3087, 3089, 3100, 3112, 3127, 3300, 3508, 3590, 3674
Zero-point energy: 1338.8 kJ/mol
Entropy at 298.15 K (vibrations below 60 cm^-1 counted as 60): 657.9 J/(mol K)
Rotational constants (GHz): 0.403, 0.125, 0.111

**CCCN(c1nnc(C(C)C)c(C=O)n1)[C@@H](Cl)Br, C11H16BrClN4O**

34
CCCN(c1nnc(C(C)C)c(C=O)n1)[C@@H](Cl)Br C11H16BrClN4O
C -2.756 -3.611 1.160
C -1.767 -2.515 1.528
C -2.396 -1.143 1.339
N -1.490 -0.041 1.658
C -0.508 0.324 0.770
N 0.296 1.345 1.105
N 1.268 1.677 0.279
C 1.435 1.030 -0.878
C 2.568 1.493 -1.758
C 3.748 2.004 -0.937
C 2.063 2.572 -2.718
C 0.536 0.001 -1.202
C 0.530 -0.786 -2.476
O 1.192 -0.536 -3.451
N -0.428 -0.370 -0.370
C -1.719 0.749 2.796
Cl -3.290 1.602 2.726
Br -1.662 -0.296 4.449
H -3.059 -3.529 0.116
H -3.654 -3.551 1.774
H -2.318 -4.597 1.304
H -1.451 -2.619 2.566
H -0.876 -2.588 0.905
H -2.738 -1.024 0.311
H -3.261 -1.032 1.991
H 2.891 0.641 -2.353
H 4.568 2.258 -1.607
H 3.475 2.889 -0.368
H 4.100 1.250 -0.235
H 1.711 3.437 -2.156
H 2.871 2.895 -3.374
H 1.250 2.200 -3.339
H -0.177 -1.631 -2.442
H -0.948 1.499 2.888

Vibrational wavenumbers, cm⁻¹: 17, 25, 46, 52, 57, 76, 92, 101, 121, 162, 172, 187, 212, 216, 232, 237, 241, 260, 271, 291, 327, 334, 392, 423, 449, 470, 507, 545, 597, 658, 692, 717, 726, 745, 761, 789, 825, 883, 901, 917, 938, 940, 980, 1016, 1048, 1068, 1087, 1107, 1140, 1142, 1165, 1167, 1220, 1224, 1246, 1296, 1310, 1337, 1338, 1345, 1366, 1379, 1397, 1401, 1418, 1419, 1423, 1434, 1472, 1493, 1496, 1502, 1508, 1509, 1513, 1517, 1521, 1557, 1588, 1771, 2973, 3036, 3036, 3046, 3056, 3068, 3088, 3093, 3110, 3117, 3120, 3123, 3125, 3126, 3139, 3211
Zero-point energy: 705.7 kJ/mol
Entropy at 298.15 K (vibrations below 60 cm^-1 counted as 60): 616.9 J/(mol K)
Rotational constants (GHz): 0.491, 0.155, 0.136

**CCCN1C[C@@](Br)([C@@H](N)Sc2c[nH]cc2C)c2n[nH]nc2[C@H]1C#N, C15H20BrN7S**

44
CCCN1C[C@@](Br)([C@@H](N)Sc2c[nH]cc2C)c2n[nH]nc2[C@H]1C#N C15H20BrN7S
C 1.698 -0.641 -4.699
C 2.116 -0.497 -3.242
C 0.936 -0.077 -2.382
N 1.318 0.310 -1.026
C 0.167 0.809 -0.274
C 0.592 1.623 0.952
Br 1.411 3.309 0.256
C -0.571 2.084 1.865
N -1.669 2.713 1.163
S -1.179 0.833 3.049
C -1.831 -0.451 2.060
C -1.164 -1.637 1.833
N -1.946 -2.409 1.039
C -3.111 -1.745 0.749
C -3.091 -0.523 1.380
C -4.180 0.503 1.388
C 1.669 0.872 1.635
N 2.187 1.092 2.843
N 3.087 0.132 2.950
N 3.218 -0.695 1.923
C 2.314 -0.226 1.067
C 2.056 -0.726 -0.316
C 1.352 -2.040 -0.307
N 0.770 -3.039 -0.360
H 2.532 -0.967 -5.317
H 1.337 0.308 -5.095
H 0.898 -1.374 -4.804
H 2.521 -1.449 -2.893
H 2.905 0.251 -3.145
H 0.183 -0.881 -2.373
H 0.466 0.800 -2.830
H -0.491 -0.004 0.062
H -0.405 1.448 -0.942
H -0.141 2.811 2.556
H -2.178 2.035 0.613
H -1.316 3.430 0.538
H -0.196 -1.961 2.170
H -1.651 -3.282 0.639
H -3.871 -2.200 0.138
H -4.037 1.195 2.216
H -5.156 0.032 1.495
H -4.203 1.092 0.469
H 3.648 0.030 3.777
H 3.008 -0.889 -0.821

Vibrational wavenumbers, cm⁻¹: 27, 33, 50, 61, 70, 84, 91, 95, 102, 112, 115, 129, 141, 163, 178, 196, 216, 245, 256, 262, 280, 288, 297, 311, 331, 352, 371, 378, 382, 437, 454, 472, 488, 516, 553, 555, 590, 619, 635, 648, 664, 668, 689, 715, 741, 755, 769, 786, 823, 854, 864, 899, 904, 908, 924, 945, 990, 1005, 1006, 1035, 1063, 1067, 1070, 1091, 1104, 1120, 1138, 1149, 1172, 1181, 1190, 1195, 1202, 1220, 1249, 1262, 1285, 1306, 1310, 1316, 1327, 1335, 1347, 1353, 1373, 1374, 1391, 1401, 1420, 1423, 1434, 1465, 1484, 1490, 1495, 1502, 1507, 1508, 1510, 1521, 1536, 1565, 1567, 1593, 1650, 2273, 2946, 2996, 3032, 3035, 3040, 3066, 3068, 3082, 3088, 3096, 3114, 3119, 3125, 3130, 3259, 3272, 3485, 3582, 3661, 3672
Zero-point energy: 926.7 kJ/mol
Entropy at 298.15 K (vibrations below 60 cm^-1 counted as 60): 689.1 J/(mol K)
Rotational constants (GHz): 0.210, 0.185, 0.149